**Heats of reaction, calculated (isolated molecules, 298.15 K, ±0.6 to 1.2 kcal/mol)**

| reaction | reaction enthalpy (kcal/mol) | Gibbs energy of reaction (kcal/mol) | log10 K |
| --- | --- | --- | --- |
| CC(C)Nc1nn[nH]n1 + chlorine (ClCl) → CC(CCl)Nc1nn[nH]n1 + hydrogen chloride (Cl) | -28.9 | -28.1 | 20.6 |
| CC(C)Nc1nn[nH]n1 + methane (C) → ethane (CC) + CCNc1nn[nH]n1 | 5.8 | 4.8 | -3.5 |
| CC(C)Nc1nn[nH]n1 + chlorine (ClCl) → CC(C)(Cl)Nc1nn[nH]n1 + hydrogen chloride (Cl) | -32.7 | -31.6 | 23.2 |
| CC(C)Nc1nncc2sccc12 + chlorine (ClCl) → CC(C)Nc1nnc(Cl)c2sccc12 + hydrogen chloride (Cl) | -29.9 | -29.3 | 21.5 |
| CC(C)Nc1nncc2sccc12 + chlorine (ClCl) → CC(C)Nc1nncc2sc(Cl)cc12 + hydrogen chloride (Cl) | -25.2 | -24.8 | 18.2 |
| CC(C)Nc1nncc2sccc12 + chlorine (ClCl) → CC(CCl)Nc1nncc2sccc12 + hydrogen chloride (Cl) | -30.0 | -28.8 | 21.1 |
| CC(C)Nc1nncc2sccc12 + methane (C) → ethane (CC) + CCNc1nncc2sccc12 | 5.8 | 4.7 | -3.5 |
| CC(C)Nc1nncc2sccc12 + nitric acid (O[N+](=O)[O-]) → CC(C)Nc1nncc2sc([N+](=O)[O-])cc12 + water (O) | -24.7 | -23.4 | 17.2 |
| CC(C)Nc1nncc2sccc12 + nitric acid (O[N+](=O)[O-]) → CC(C)Nc1nncc2scc([N+](=O)[O-])c12 + water (O) | -25.6 | -23.8 | 17.4 |
| CC(C)Nc1nncc2sccc12 + chlorine (ClCl) → CC(C)(Cl)Nc1nncc2sccc12 + hydrogen chloride (Cl) | -30.8 | -29.5 | 21.6 |
| CC(C)OB(O)c1nccnc1C(N)=O + methane (C) → Cc1nccnc1B(O)OC(C)C + formamide (NC=O) | 6.1 | 3.2 | -2.3 |
| CC(C)OB(O)c1nccnc1C(N)=O + chlorine (ClCl) → CC(CCl)OB(O)c1nccnc1C(N)=O + hydrogen chloride (Cl) | -28.7 | -27.6 | 20.3 |
| CC(C)OB(O)c1nccnc1C(N)=O + chlorine (ClCl) → CC(C)OB(O)c1nc(Cl)cnc1C(N)=O + hydrogen chloride (Cl) | -30.1 | -29.6 | 21.7 |
| CC(C)OB(O)c1nccnc1C(N)=O + chlorine (ClCl) → CC(C)OB(O)c1ncc(Cl)nc1C(N)=O + hydrogen chloride (Cl) | -29.1 | -28.6 | 21.0 |
| CC(C)OB(O)c1nccnc1C(N)=O + water (O) → CC(C)OB(O)c1nccnc1C(=O)O + ammonia (N) | 7.4 | 7.4 | -5.4 |
| CC(C)OB(O)c1nccnc1C(N)=O + nitric acid (O[N+](=O)[O-]) → CC(C)OB(O)c1nc([N+](=O)[O-])cnc1C(N)=O + water (O) | -26.2 | -24.7 | 18.1 |
| CC(C)OB(O)c1nccnc1C(N)=O + nitric acid (O[N+](=O)[O-]) → CC(C)OB(O)c1ncc([N+](=O)[O-])nc1C(N)=O + water (O) | -26.6 | -25.0 | 18.3 |
| CC(C)OB(O)c1nccnc1C(N)=O + chlorine (ClCl) → CC(C)(Cl)OB(O)c1nccnc1C(N)=O + hydrogen chloride (Cl) | -32.8 | -31.3 | 22.9 |
| CC(C)OB(O)c1ncno1 + chlorine (ClCl) → CC(C)(Cl)OB(O)c1ncno1 + hydrogen chloride (Cl) | -33.1 | -32.0 | 23.5 |
| CC(C)OB(O)c1ncno1 + methane (C) → ethane (CC) + CCOB(O)c1ncno1 | 8.0 | 6.7 | -4.9 |
| CC(C)OB(O)c1ncno1 + chlorine (ClCl) → CC(C)OB(O)c1nc(Cl)no1 + hydrogen chloride (Cl) | -26.3 | -25.5 | 18.7 |
| CC(C)OB(O)c1ncno1 + nitric acid (O[N+](=O)[O-]) → CC(C)OB(O)c1nc([N+](=O)[O-])no1 + water (O) | -18.8 | -17.3 | 12.7 |
| CC(C)OB(O)c1ncno1 + chlorine (ClCl) → CC(CCl)OB(O)c1ncno1 + hydrogen chloride (Cl) | -27.9 | -27.7 | 20.3 |
| CC(C)OB(OCCO)C1(F)CCCC(C(=O)O)C1[N+](=O)[O-] + chlorine (ClCl) → CC(C)OB(OCCO)C1(F)C(Cl)CCC(C(=O)O)C1[N+](=O)[O-] + hydrogen chloride (Cl) | -23.1 | -22.1 | 16.2 |
| CC(C)OB(OCCO)C1(F)CCCC(C(=O)O)C1[N+](=O)[O-] → CC(C)OB(OCCO)C1(F)CCCCC1[N+](=O)[O-] + carbon dioxide (O=C=O) | -6.3 | -17.9 | 13.1 |
| CC(C)OB(OCCO)C1(F)CCCC(C(=O)O)C1[N+](=O)[O-] + methane (C) → CCOB(OC(C)C)C1(F)CCCC(C(=O)O)C1[N+](=O)[O-] + methanol (CO) | 6.8 | 4.8 | -3.6 |
| CC(C)OB(OCCO)C1(F)CCCC(C(=O)O)C1[N+](=O)[O-] + methylamine (CN) → CNC(=O)C1CCCC(F)(B(OCCO)OC(C)C)C1[N+](=O)[O-] + water (O) | -0.4 | 0.8 | -0.6 |
| CC(C)OB(OCCO)C1(F)CCCC(C(=O)O)C1[N+](=O)[O-] + methanol (CO) → COC(=O)C1CCCC(F)(B(OCCO)OC(C)C)C1[N+](=O)[O-] + water (O) | -6.8 | -5.1 | 3.7 |
| CC(C)OB(OCCO)C1(F)CCCC(C(=O)O)C1[N+](=O)[O-] → C=COB(OC(C)C)C1(F)CCCC(C(=O)O)C1[N+](=O)[O-] + water (O) | 8.1 | -3.2 | 2.3 |
| CC(C)OB(OCCO)C1(F)CCCC(C(=O)O)C1[N+](=O)[O-] → CC(C)OB(OCC=O)C1(F)CCCC(C(=O)O)C1[N+](=O)[O-] + hydrogen ([H][H]) | 16.5 | 8.2 | -6.0 |
| CC(C)OC(=O)CSc1nc2ccc(NN)nc2cc1NOC#N + chlorine (ClCl) → CC(C)(Cl)OC(=O)CSc1nc2ccc(NN)nc2cc1NOC#N + hydrogen chloride (Cl) | -29.2 | -27.7 | 20.3 |
| CC(C)OC(=O)CSc1nc2ccc(NN)nc2cc1NOC#N + water (O) → 2-propanol (CC(C)O) + N#CONc1cc2nc(NN)ccc2nc1SCC(=O)O | 4.8 | 2.6 | -1.9 |
| CC(C)OC(=O)CSc1nc2ccc(NN)nc2cc1NOC#N + chlorine (ClCl) → CC(C)OC(=O)C(Cl)Sc1nc2ccc(NN)nc2cc1NOC#N + hydrogen chloride (Cl) | -21.9 | -21.7 | 15.9 |
| CC(C)OC(=O)CSc1nc2ccc(NN)nc2cc1NOC#N + chlorine (ClCl) → CC(C)OC(=O)CSc1nc2c(Cl)cc(NN)nc2cc1NOC#N + hydrogen chloride (Cl) | -28.0 | -27.2 | 19.9 |
| CC(C)OC(=O)CSc1nc2ccc(NN)nc2cc1NOC#N + chlorine (ClCl) → CC(C)OC(=O)CSc1nc2cc(Cl)c(NN)nc2cc1NOC#N + hydrogen chloride (Cl) | -29.8 | -28.9 | 21.2 |
| CC(C)OC(=O)CSc1nc2ccc(NN)nc2cc1NOC#N + methane (C) → CC(C)OC=O + CCSc1nc2ccc(NN)nc2cc1NOC#N | 7.5 | 4.1 | -3.0 |
| CC(C)OC(=O)CSc1nc2ccc(NN)nc2cc1NOC#N + water (O) → CC(C)OC(=O)CSc1nc2ccc(NN)nc2cc1NOC(N)=O | -41.3 | -29.6 | 21.7 |
| CC(C)OC(=O)CSc1nc2ccc(NN)nc2cc1NOC#N + hydrogen peroxide (OO) → CC(C)OC(=O)CS(=O)c1nc2ccc(NN)nc2cc1NOC#N + water (O) | -49.1 | -47.5 | 34.8 |
| CC(C)OC(=O)N1CC(C=O)(CN)C(O)SC1(F)Cl + hydrogen peroxide (OO) → CC(C)OC(=O)N1CC(C=O)(CN)C(O)S(=O)C1(F)Cl + water (O) | -46.6 | -45.1 | 33.1 |
| CC(C)OC(=O)N1CC(C=O)(CN)C(O)SC1(F)Cl → CC(C)OC(=O)N1CC(C=O)(CN)C(=O)SC1(F)Cl + hydrogen ([H][H]) | 14.4 | 4.7 | -3.4 |
| CC(C)OC(=O)N1CC(C=O)(CN)C(O)SC1(F)Cl + water (O) → CC(C)OC(=O)N1CC(CN)(C(O)O)C(O)SC1(F)Cl | -7.8 | 4.1 | -3.0 |
| CC(C)OC(=O)N1CC(C=O)(CN)C(O)SC1(F)Cl + methylamine (CN) → CN=CC1(CN)CN(C(=O)OC(C)C)C(F)(Cl)SC1O + water (O) | -3.6 | -2.7 | 2.0 |
| CC(C)OC(=O)N1CC(C=O)(CN)C(O)SC1(F)Cl + water (O) → CC(C)OC(=O)N1CC(C=O)(CN)C(O)SC1(O)F + hydrogen chloride (Cl) | -5.7 | -5.4 | 3.9 |
| CC(C)OC(=O)N1CC(C=O)(CN)C(O)SC1(F)Cl + hydrogen cyanide (C#N) → CC(C)OC(=O)N1CC(CN)(C(O)C#N)C(O)SC1(F)Cl | -14.0 | -2.6 | 1.9 |
| CC(C)OC(=O)N1CC(C=O)(CN)C(O)SC1(F)Cl + water (O) → 2-propanol (CC(C)O) + NCC1(C=O)CN(C(=O)O)C(F)(Cl)SC1O | 9.3 | 6.9 | -5.1 |
| CC(C)OC(=O)N1CC(C=O)(CN)C(O)SC1(F)Cl + methanol (CO) → COC(O)C1(CN)CN(C(=O)OC(C)C)C(F)(Cl)SC1O | -12.5 | 1.2 | -0.9 |
| CC(C)OC(=O)c1ccccc1N + chlorine (ClCl) → CC(C)OC(=O)c1ccc(Cl)cc1N + hydrogen chloride (Cl) | -29.9 | -29.3 | 21.5 |
| CC(C)OC(=O)c1ccccc1N + chlorine (ClCl) → CC(CCl)OC(=O)c1ccccc1N + hydrogen chloride (Cl) | -27.3 | -26.5 | 19.4 |
| CC(C)OC(=O)c1ccccc1N + methane (C) → ethane (CC) + CCOC(=O)c1ccccc1N | 6.6 | 5.4 | -3.9 |
| CC(C)OC(=O)c1ccccc1N + chlorine (ClCl) → CC(C)OC(=O)c1cccc(Cl)c1N + hydrogen chloride (Cl) | -30.3 | -29.6 | 21.7 |
| CC(C)OC(=O)c1ccccc1N + water (O) → 2-propanol (CC(C)O) + Nc1ccccc1C(=O)O | 4.4 | 2.7 | -2.0 |
| CC(C)OC(=O)c1ccccc1N + nitric acid (O[N+](=O)[O-]) → CC(C)OC(=O)c1cccc([N+](=O)[O-])c1N + water (O) | -31.4 | -29.4 | 21.5 |
| CC(C)OC(=O)c1ccccc1N + nitric acid (O[N+](=O)[O-]) → CC(C)OC(=O)c1cc([N+](=O)[O-])ccc1N + water (O) | -32.6 | -31.6 | 23.2 |
| CC(C)OC(=O)c1ccccc1N + chlorine (ClCl) → CC(C)(Cl)OC(=O)c1ccccc1N + hydrogen chloride (Cl) | -28.3 | -27.1 | 19.9 |
| CC(C)OC1(F)CO1 + water (O) → CC(C)OC(O)(F)CO | -30.5 | -19.6 | 14.4 |
| CC(C)OC1(F)CO1 + chlorine (ClCl) → CC(C)(Cl)OC1(F)CO1 + hydrogen chloride (Cl) | -31.0 | -29.5 | 21.6 |
| CC(C)OC1(F)CO1 + chlorine (ClCl) → CC(CCl)OC1(F)CO1 + hydrogen chloride (Cl) | -27.5 | -26.8 | 19.7 |
| CC(C)OC1(F)CO1 + methane (C) → ethane (CC) + CCOC1(F)CO1 | 5.9 | 4.7 | -3.5 |
| CC(C)ON=C(N)c1nnns1 + hydrogen ([H][H]) → CC(C)ONC(N)c1nnns1 | -3.7 | 5.2 | -3.8 |
| CC(C)ON=C(N)c1nnns1 + methane (C) → ethane (CC) + CCON=C(N)c1nnns1 | 7.0 | 5.6 | -4.1 |
| CC(C)ON=C(N)c1nnns1 + chlorine (ClCl) → CC(CCl)ON=C(N)c1nnns1 + hydrogen chloride (Cl) | -27.6 | -26.6 | 19.5 |
| CC(C)ON=C(N)c1nnns1 + chlorine (ClCl) → CC(C)(Cl)ON=C(N)c1nnns1 + hydrogen chloride (Cl) | -32.6 | -31.5 | 23.1 |
| CC(C)ONC1CCC1 + chlorine (ClCl) → CC(C)ONC1CC(Cl)C1 + hydrogen chloride (Cl) | -31.4 | -30.9 | 22.6 |
| CC(C)ONC1CCC1 + methane (C) → ethane (CC) + CCONC1CCC1 | 6.9 | 5.6 | -4.1 |
| CC(C)ONC1CCC1 + chlorine (ClCl) → CC(C)ONC1(Cl)CCC1 + hydrogen chloride (Cl) | -34.9 | -34.1 | 25.0 |
| CC(C)ONC1CCC1 + hydrogen ([H][H]) → CCCCNOC(C)C | -32.4 | -25.5 | 18.7 |
| CC(C)ONC1CCC1 + hydrogen ([H][H]) → CCC(C)NOC(C)C | -35.2 | -28.2 | 20.7 |